Conformers (computed, gas phase, atoms numbered as in the SMILES, hydrogens last, machine-learned potential, ±0.004 eV)

**C=C(C)[C@@H](N)C(=O)NCC(=O)OC**

conformer: shape | relative energy (eV)
1: C1-C2-C4-N5 129°; C2-C4-N5-H20 151°; C2-C4-C6-O7 -144°; C4-C6-N8-C9 177°; C6-N8-C9-C10 -179°; hydrogen bond N5-H···O7 2.15 Å | 0.000
2: C1-C2-C4-N5 -19°; C2-C4-N5-H20 -165°; C2-C4-C6-O7 76°; C4-C6-N8-C9 168°; C6-N8-C9-C10 -81° | 0.022
3: C1-C2-C4-N5 127°; C2-C4-N5-H20 -176°; C2-C4-C6-O7 -133°; C4-C6-N8-C9 -172°; C6-N8-C9-C10 73° | 0.039
4: C1-C2-C4-N5 108°; C2-C4-N5-H20 47°; C2-C4-C6-O7 39°; C4-C6-N8-C9 -167°; C6-N8-C9-C10 79° | 0.054
5: C1-C2-C4-N5 -15°; C2-C4-N5-H20 61°; C2-C4-C6-O7 15°; C4-C6-N8-C9 165°; C6-N8-C9-C10 -75°; hydrogen bond N8-H···N5 2.14 Å | 0.062

**C=C(C)[C@@H](N)C(=O)NCC(C)(C)C**

1: C1-C2-C4-N5 -18°; C2-C4-N5-H20 -167°; C2-C4-C6-O7 81°; C4-C6-N8-C9 172°; C6-N8-C9-C10 -98° | 0.000
2: C1-C2-C4-N5 -19°; C2-C4-N5-H20 -165°; C2-C4-C6-O7 78°; C4-C6-N8-C9 176°; C6-N8-C9-C10 104° | 0.031
3: C1-C2-C4-N5 131°; C2-C4-N5-H20 153°; C2-C4-C6-O7 -146°; C4-C6-N8-C9 176°; C6-N8-C9-C10 102°; hydrogen bond N5-H···O7 2.14 Å | 0.038
4: C1-C2-C4-N5 108°; C2-C4-N5-H20 46°; C2-C4-C6-O7 37°; C4-C6-N8-C9 -177°; C6-N8-C9-C10 -102°; hydrogen bond N8-H···N5 2.13 Å | 0.070
5: C1-C2-C4-N5 118°; C2-C4-N5-H20 -45°; C2-C4-C6-O7 76°; C4-C6-N8-C9 178°; C6-N8-C9-C10 103° | 0.074